**Computed reaction enthalpies from bond strengths (isolated molecules, 298.15 K, bond dissociation enthalpies in kcal/mol, ±0.4 kcal/mol)**

OCC(F)(F)F + O → OC(O)C(F)(F)F + [H][H]
Broken: C-H in OCC(F)(F)F 96.6, O-H in O 118.6
Formed: C-O in OC(O)C(F)(F)F 97.5, H-H in [H][H] 104.1
ΔH = 215.2 - 201.6 = 13.6 kcal/mol

OCC1CO1 + CCl → CC1OC1CO + Cl
Broken: C-H in OCC1CO1 104.6, C-Cl in CCl 83.6
Formed: C-C in CC1OC1CO 97.5, H-Cl in Cl 103.0
ΔH = 188.2 - 200.5 = -12.3 kcal/mol

OCO + O → OC(O)O + [H][H]
Broken: C-H in OCO 98.3, O-H in O 118.6
Formed: C-O in OC(O)O 105.5, H-H in [H][H] 104.1
ΔH = 216.9 - 209.6 = 7.3 kcal/mol